**Enthalpies of isomers (calculated, isolated molecules, 298.15 K)**

**C11H22O (±0.9 kJ/mol)**

isomer: enthalpy above the lowest of these (kJ/mol)
- CO[C@H]1CCC[C@@H](C(C)(C)C)C1: 0.0
- CO[C@H]1CCC[C@H](C(C)(C)C)C1: 0.2

**C12H16BN5O4 (±4 kJ/mol)**

- CNC(=O)c1c(NNB(O)O)cccc1N(C)c1ccon1: 0.0
- Cc1c(C(=O)O)c(NN)c2cnc(CNN)cc2c1B(O)O: 9.7